**Computed vibrations (isolated molecules, harmonic)**

**C[C@@H]1CCC[C@@H]2CCC[C@H](Oc3c[nH]cn3)[C@H]21, C14H22N2O**

Vibrational wavenumbers, cm⁻¹: 21, 36, 42, 104, 126, 161, 193, 236, 250, 288, 306, 312, 331, 356, 386, 410, 425, 453, 476, 491, 501, 524, 542, 608, 648, 664, 727, 737, 811, 828, 838, 851, 862, 878, 910, 925, 943, 950, 980, 988, 991, 1015, 1032, 1056, 1062, 1073, 1085, 1096, 1109, 1125, 1151, 1152, 1162, 1180, 1193, 1198, 1235, 1249, 1260, 1262, 1280, 1310, 1314, 1326, 1332, 1335, 1351, 1353, 1374, 1377, 1380, 1383, 1390, 1390, 1399, 1405, 1406, 1418, 1484, 1487, 1492, 1494, 1495, 1500, 1504, 1506, 1509, 1521, 1619, 2968, 2978, 2990, 3006, 3007, 3012, 3019, 3022, 3027, 3031, 3049, 3058, 3062, 3065, 3073, 3079, 3095, 3096, 3141, 3267, 3300, 3684
Zero-point energy: 9.482 eV
Entropy at 298.15 K (vibrations below 60 cm^-1 counted as 60): 509.5 J/(mol K)
Rotational constants (GHz): 0.870, 0.299, 0.239

**C[C@@H]1CCC[C@@H]2CCC[C@@H]21, C10H18**

Vibrational wavenumbers, cm⁻¹: 100, 137, 182, 221, 243, 267, 324, 351, 406, 420, 522, 565, 607, 668, 786, 795, 833, 853, 888, 904, 910, 935, 960, 995, 1000, 1021, 1032, 1060, 1072, 1081, 1113, 1123, 1171, 1180, 1218, 1227, 1241, 1262, 1287, 1291, 1301, 1318, 1329, 1339, 1345, 1356, 1376, 1383, 1385, 1406, 1409, 1413, 1489, 1490, 1494, 1498, 1503, 1508, 1509, 1524, 2991, 3004, 3014, 3017, 3019, 3028, 3031, 3045, 3053, 3063, 3066, 3068, 3074, 3084, 3095, 3102, 3105, 3114
Zero-point energy: 7.166 eV
Entropy at 298.15 K (vibrations below 60 cm^-1 counted as 60): 389.1 J/(mol K)
Rotational constants (GHz): 1.891, 1.268, 0.907

**C[C@@H]1CCC[C@H]2CCC[C@H]21, C10H18**

Vibrational wavenumbers, cm⁻¹: 83, 111, 163, 219, 262, 289, 341, 350, 396, 421, 483, 582, 616, 664, 786, 804, 845, 858, 866, 893, 908, 925, 954, 987, 998, 1023, 1053, 1062, 1068, 1095, 1108, 1120, 1161, 1188, 1213, 1224, 1247, 1261, 1277, 1294, 1304, 1321, 1328, 1334, 1341, 1363, 1376, 1378, 1390, 1402, 1409, 1413, 1486, 1491, 1493, 1500, 1504, 1506, 1509, 1523, 2993, 3003, 3008, 3018, 3025, 3028, 3028, 3047, 3052, 3060, 3063, 3064, 3078, 3087, 3097, 3099, 3112, 3117
Zero-point energy: 7.163 eV
Entropy at 298.15 K (vibrations below 60 cm^-1 counted as 60): 392.1 J/(mol K)
Rotational constants (GHz): 1.669, 1.433, 0.920